Computed torsional profiles of Sc1cccc2ccccc12 (isolated molecules, the rest relaxed at each angle, atoms numbered as in the SMILES, hydrogens last, from a machine-learned potential, ±0.4 kJ/mol)

H12-S1-C2-C3 angle (degrees)  relative energy (kJ/mol)
-165                          5.6
-150                          2.8
-135                          1.3
-120                          1.5
-105                          2.7
-90                           4.1
-75                           4.9
-60                           4.7
-45                           3.6
-30                           1.9
-15                           0.5
0                             0.0
15                            0.5
30                            1.9
45                            3.6
60                            4.7
75                            4.9
90                            4.1
105                           2.7
120                           1.5
135                           1.3
150                           2.8
165                           5.6
180                           7.1